# Computed reaction energies (gas phase, 298.15 K, ±3 kJ/mol)

| reaction | type | ΔH (kJ/mol) | ΔG (kJ/mol) | log10 K |
| --- | --- | --- | --- | --- |
| NCc1cccc(-c2ccc(N)cc2)c1 + nitric acid (O[N+](=O)[O-]) → NCc1ccc([N+](=O)[O-])c(-c2ccc(N)cc2)c1 + water (O) | nitration of the aromatic ring with nitric acid | -112.2 | -106.2 | 18.6 |
| NCc1cccc(-c2ccc(N)cc2)c1 + methane (C) → methylamine (CN) + Cc1cccc(-c2ccc(N)cc2)c1 | exchange of groups with methane | 17.0 | 6.5 | -1.1 |
| CC(=O)NCC(=O)OO[N+](=O)[O-] + methane (C) → ethane (CC) + O=CNCC(=O)OO[N+](=O)[O-] | exchange of groups with methane | 38.4 | 35.6 | -6.2 |
| CC(=O)NCC(=O)OO[N+](=O)[O-] + chlorine (ClCl) → O=C(CCl)NCC(=O)OO[N+](=O)[O-] + hydrogen chloride (Cl) | chlorination of a saturated carbon | -109.4 | -103.9 | 18.2 |
| COC(=O)C=CP + water (O) → methanol (CO) + O=C(O)C=CP | hydrolysis of the C(=O)-O bond | 21.4 | 16.6 | -2.9 |
| COC(=O)C=CP + hydrogen chloride (Cl) → COC(=O)CC(P)Cl | addition of hydrogen chloride to the C=C bond | -47.7 | -4.6 | 0.8 |
| C=Cc1cc(C(=O)O)no1 + methylamine (CN) → C=Cc1cc(C(=O)NC)no1 + water (O) | condensation of the acid with methylamine | -47.2 | -46.0 | 8.1 |
| C=Cc1cc(C(=O)O)no1 + hydrogen bromide (Br) → O=C(O)c1cc(CCBr)on1 | addition of hydrogen bromide to the C=C bond | -59.9 | -14.5 | 2.5 |
| CC(=O)OCN=C=S + chlorine (ClCl) → O=C(CCl)OCN=C=S + hydrogen chloride (Cl) | chlorination of a saturated carbon | -93.0 | -89.0 | 15.6 |
| CC(=O)OCN=C=S + chlorine (ClCl) → CC(=O)OC(Cl)N=C=S + hydrogen chloride (Cl) | chlorination of a saturated carbon | -112.1 | -109.3 | 19.1 |
| C=Cc1cnccc1N + methane (C) → ethylene (C=C) + Cc1cnccc1N | exchange of groups with methane | 23.6 | 18.3 | -3.2 |
| C=Cc1cnccc1N + chlorine (ClCl) → C=Cc1cncc(Cl)c1N + hydrogen chloride (Cl) | chlorination of the aromatic ring | -125.6 | -124.5 | 21.8 |
| CC(C)C1CC(F)OC1=O + chlorine (ClCl) → CC(CCl)C1CC(F)OC1=O + hydrogen chloride (Cl) | chlorination of a saturated carbon | -117.9 | -114.5 | 20.1 |
| CC(C)C1CC(F)OC1=O + methane (C) → CC1CC(F)OC1=O + propane (CCC) | exchange of groups with methane | 17.6 | 9.5 | -1.7 |
| NC(=O)c1ncccc1CO + chlorine (ClCl) → NC(=O)c1ncccc1C(O)Cl + hydrogen chloride (Cl) | chlorination of a saturated carbon | -134.5 | -131.0 | 22.9 |
| NC(=O)c1ncccc1CO + nitric acid (O[N+](=O)[O-]) → NC(=O)c1nc([N+](=O)[O-])ccc1CO + water (O) | nitration of the aromatic ring with nitric acid | -118.2 | -112.6 | 19.7 |
| COC(Cc1ccc(Cl)cc1)OC + chlorine (ClCl) → COC(Cc1ccc(Cl)cc1)OCCl + hydrogen chloride (Cl) | chlorination of a saturated carbon | -134.6 | -130.2 | 22.8 |
| COC(Cc1ccc(Cl)cc1)OC + nitric acid (O[N+](=O)[O-]) → COC(Cc1ccc(Cl)cc1[N+](=O)[O-])OC + water (O) | nitration of the aromatic ring with nitric acid | -114.4 | -106.7 | 18.7 |
| O=[N+]([O-])c1ccc(CP(=O)(O)O)cc1 + nitric acid (O[N+](=O)[O-]) → O=[N+]([O-])c1ccc(CP(=O)(O)O)cc1[N+](=O)[O-] + water (O) | nitration of the aromatic ring with nitric acid | -79.4 | -72.6 | 12.7 |
| O=[N+]([O-])c1ccc(CP(=O)(O)O)cc1 + chlorine (ClCl) → O=[N+]([O-])c1ccc(C(Cl)P(=O)(O)O)cc1 + hydrogen chloride (Cl) | chlorination of a saturated carbon | -98.6 | -96.5 | 16.9 |
| CSN1CCOC(N)C1 + chlorine (ClCl) → CSN1CCOC(N)(Cl)C1 + hydrogen chloride (Cl) | chlorination of a saturated carbon | -135.3 | -132.1 | 23.2 |
| CSN1CCOC(N)C1 + chlorine (ClCl) → NC1CN(SCCl)CCO1 + hydrogen chloride (Cl) | chlorination of a saturated carbon | -111.0 | -108.7 | 19.0 |
| CCOC1N(C)c2c(N)nc(NO)nc2C1(O)Cl → CCOc1c(O)c2nc(NO)nc(N)c2n1C + hydrogen chloride (Cl) | loss of hydrogen chloride | -0.3 | -51.9 | 9.1 |
| CCOC1N(C)c2c(N)nc(NO)nc2C1(O)Cl → CCOc1c(Cl)c2nc(NO)nc(N)c2n1C + water (O) | loss of water | -11.1 | -61.2 | 10.7 |